# Proton affinities (computed, gas phase, 298.15 K, machine-learned potential, ±3 kJ/mol)

## C[Si](C)(C)c1cnno1

| ion formed | atom | proton affinity (kJ/mol) |
| --- | --- | --- |
| C[Si](C)(C)c1c[nH+]no1 | N | 846 |
| C[Si](C)(C)c1cn[nH+]o1 | N | 820 |

## CCNC(=O)c1cccc(C(C)(C)C)c1

| ion formed | atom | proton affinity (kJ/mol) |
| --- | --- | --- |
| CCNC(=[OH+])c1cccc(C(C)(C)C)c1 | O | 927 |

## O=Cc1ccc2ccc(C(=O)O)cc2n1

| ion formed | atom | proton affinity (kJ/mol) |
| --- | --- | --- |
| O=Cc1ccc2ccc(C(=O)O)cc2[nH+]1 | N | 918 |
| O=C(O)c1ccc2ccc(C=[OH+])nc2c1 | O | 840 |
| O=Cc1ccc2ccc(C(O)=[OH+])cc2n1 | O | 815 |